# Isomers, computed (isolated molecules, 298.15 K)

## C7H10N2O2 (±0.9 kJ/mol)

{"isomer": "NC(=O)[C@H]1C(=O)N[C@H]1C1CC1", "enthalpy_above_the_lowest_of_these_kj_per_mol": 4.5}
{"isomer": "NC(=O)[C@H]1C(=O)N[C@@H]1C1CC1", "enthalpy_above_the_lowest_of_these_kj_per_mol": 0.0}

## C8H8O2S2 (±2 kJ/mol)

{"isomer": "CS(=O)(=O)[C@H]1C=C1c1cccs1", "enthalpy_above_the_lowest_of_these_kj_per_mol": 280.9}
{"isomer": "O=S1(=O)CCC=C1c1cccs1", "enthalpy_above_the_lowest_of_these_kj_per_mol": 109.6}
{"isomer": "O=C(/C=C(\\O)S)Cc1cccs1", "enthalpy_above_the_lowest_of_these_kj_per_mol": 51.1}
{"isomer": "O=C1OC[C@H](S)[C@H]1c1cccs1", "enthalpy_above_the_lowest_of_these_kj_per_mol": 26.6}
{"isomer": "CC(=O)Oc1cc(S)cc(S)c1", "enthalpy_above_the_lowest_of_these_kj_per_mol": 4.4}
{"isomer": "O=C(OCS)c1cccc(S)c1", "enthalpy_above_the_lowest_of_these_kj_per_mol": 0.0}

## C7H10N2OS (±0.9 kJ/mol)

{"isomer": "CN(C)c1ccsc1/C=N/O", "enthalpy_above_the_lowest_of_these_kj_per_mol": 1.9}
{"isomer": "CN(C)c1ccsc1/C=N\\O", "enthalpy_above_the_lowest_of_these_kj_per_mol": 0.0}

## C9H19P (±0.8 kJ/mol)

{"isomer": "C/C(=C/P(C)C)C(C)(C)C", "enthalpy_above_the_lowest_of_these_kj_per_mol": 14.1}
{"isomer": "C/C(=C\\P(C)C)C(C)(C)C", "enthalpy_above_the_lowest_of_these_kj_per_mol": 0.0}

## C8H14O (±0.8 kJ/mol)

{"isomer": "CC(=O)C/C=C\\C(C)C", "enthalpy_above_the_lowest_of_these_kj_per_mol": 4.3}
{"isomer": "CC(=O)C/C=C/C(C)C", "enthalpy_above_the_lowest_of_these_kj_per_mol": 0.0}

## C16H18O (±1.1 kJ/mol)

{"isomer": "c1ccc(C[C@H]2CC[C@H](c3ccco3)C2)cc1", "enthalpy_above_the_lowest_of_these_kj_per_mol": 0.5}
{"isomer": "c1ccc(C[C@H]2CC[C@@H](c3ccco3)C2)cc1", "enthalpy_above_the_lowest_of_these_kj_per_mol": 0.0}

## C7H10N2 (±1.7 kJ/mol)

{"isomer": "NC[C@H]1Cc2[nH]ccc21", "enthalpy_above_the_lowest_of_these_kj_per_mol": 125.0}
{"isomer": "C=C(C)N1C=CNC=C1", "enthalpy_above_the_lowest_of_these_kj_per_mol": 108.8}
{"isomer": "C=CCN/C=C\\CC#N", "enthalpy_above_the_lowest_of_these_kj_per_mol": 83.0}
{"isomer": "C=CN1CC[C@H](C#N)C1", "enthalpy_above_the_lowest_of_these_kj_per_mol": 34.3}
{"isomer": "CC(C)c1ccnnc1", "enthalpy_above_the_lowest_of_these_kj_per_mol": 28.8}
{"isomer": "N#C[C@H]1CCC=C1CN", "enthalpy_above_the_lowest_of_these_kj_per_mol": 0.0}

## C11H11NO (±1 kJ/mol)

{"isomer": "CC#C[C@H]1C[N@@]1Oc1ccccc1", "enthalpy_above_the_lowest_of_these_kj_per_mol": 4.0}
{"isomer": "CC#C[C@H]1C[N@]1Oc1ccccc1", "enthalpy_above_the_lowest_of_these_kj_per_mol": 0.0}